## Geometry (computed, isolated molecules, Å, at the energy minimum)

### C[Si](C)(C)N(CC#N)C(=O)O, C6H12N2O2Si

Rotational constants (GHz): 1.058, 0.926, 0.632

23
C[Si](C)(C)N(CC#N)C(=O)O C6H12N2O2Si
H -2.3380 0.7727 -1.0320
Si -0.3259 0.5624 0.4223
H 0.8578 2.6016 1.1167
H 0.0973 -2.3432 -1.8856
H -2.1273 -0.4405 1.7737
O 1.2910 -1.4998 1.5632
C 1.1610 1.6291 0.7252
H 1.8764 -2.1792 1.9148
H -1.1148 -1.0561 -1.9609
H -1.6920 1.1620 2.3654
C 0.7862 -0.5104 -2.6220
C -1.4369 1.3573 -0.8424
C 1.0224 -1.8770 0.2902
N 1.4559 0.1377 -3.3062
C -0.0801 -1.2836 -1.7167
O 1.4752 -2.8862 -0.1969
C -1.2880 0.2266 1.9737
H -0.6666 -0.2257 2.7434
H 1.7062 1.7962 -0.2048
H 1.8388 1.1701 1.4429
N 0.1908 -0.9794 -0.3188
H -1.7572 2.3259 -0.4540
H -0.9321 1.5396 -1.7914

### Fc1ccc(-c2ncccc2C2CCC2)cc1, C15H14FN

Rotational constants (GHz): 0.720, 0.341, 0.253

31
Fc1ccc(-c2ncccc2C2CCC2)cc1 C15H14FN
H 1.3051 0.4791 1.4985
C -1.3363 -2.4059 1.8203
C 2.7587 1.1702 0.0576
H 1.1896 3.2250 -0.3162
C -1.9047 -3.2578 0.8917
C -1.0673 -1.0967 1.4384
C -1.1094 0.7544 -0.2563
H 2.7436 1.6481 -0.9220
C -2.0128 2.6519 -1.1823
H 3.2552 1.8257 0.7701
H -2.8792 3.1140 -1.6377
C -0.8423 3.3700 -0.9906
C -1.9646 -1.5310 -0.7479
C 0.1436 1.3695 -0.0765
H 3.6298 -0.6591 0.8856
H -0.6404 -0.4137 2.1595
H 1.4230 -1.6346 0.1993
C -1.3673 -0.6486 0.1527
C 1.3539 0.6289 0.4181
H -1.1223 -2.7629 2.8165
C -2.2286 -2.8463 -0.3887
H -0.7813 4.4088 -1.2813
H -2.2254 -1.1753 -1.7345
F -2.1614 -4.5274 1.2495
C 1.7646 -0.7082 -0.2543
C 0.2477 2.7083 -0.4439
C 3.2373 -0.2911 -0.0611
N -2.1522 1.3755 -0.8243
H 3.9410 -0.5271 -0.8550
H -2.6816 -3.5439 -1.0774
H 1.4842 -0.6998 -1.3079

### Nc1cc(S[C@H]2CC[C@H]3SCCCC[C@H]3N2)n[nH]1, C12H20N4S2

Rotational constants (GHz): 0.559, 0.230, 0.194

38
Nc1cc(S[C@H]2CC[C@H]3SCCCC[C@H]3N2)n[nH]1 C12H20N4S2
H 2.4389 2.0567 1.1316
N -4.7212 0.6806 -0.1390
S -1.0482 -1.2331 3.1577
H 0.9983 2.0882 0.1320
H -0.2356 -3.1913 1.0741
H 1.9976 -2.5900 0.2233
H 3.3796 2.8431 -0.8033
C 1.9748 1.6135 0.2473
H 2.6650 2.5706 -3.0305
H -4.2324 1.4876 -0.4942
H 0.8927 -2.7524 -1.1385
H -5.0024 0.1041 -0.9194
H -1.8808 0.8233 0.8280
H 1.2311 2.8656 -2.0617
C 1.3759 0.8923 -2.8812
C 0.2660 -1.2816 1.9100
H 2.6272 -0.2816 1.0348
H -5.3915 -1.3647 1.4867
H 1.1048 -1.7222 2.4731
H 2.1414 0.1950 -3.2280
H 2.4039 -0.7752 -1.2625
C -3.9246 -0.0177 0.7757
N -3.5523 -1.5967 2.3458
C 2.8264 1.9215 -0.9890
H -0.9566 -1.8153 0.2395
H 0.7801 1.1758 -3.7490
C 2.0137 2.1322 -2.2690
C -2.6241 0.1397 1.1951
C 1.1170 -2.1515 -0.2575
N -4.4430 -1.0397 1.4935
H 3.5833 1.1463 -1.1418
C 1.7262 0.1382 0.5511
H 0.6804 0.6815 2.2236
C -0.0479 -2.1768 0.7240
C 1.4820 -0.7301 -0.6806
N 0.5663 0.0584 1.4330
S 0.2411 -0.0240 -1.8078
C -2.4528 -0.8704 2.1732

### Nc1cc(S[C@H]2CC[C@H]3SCCCC[C@@H]3N2)n[nH]1, C12H20N4S2

Rotational constants (GHz): 0.683, 0.182, 0.158

38
Nc1cc(S[C@H]2CC[C@H]3SCCCC[C@@H]3N2)n[nH]1 C12H20N4S2
S -0.8914 -0.3091 -2.3780
H 4.6913 -0.7060 2.3691
C -3.9868 1.9919 -1.7799
H 0.1861 -2.8784 -2.4685
H -5.0455 3.6108 -1.2170
H 0.8327 0.4358 -0.2690
C 0.7361 -0.3834 0.4596
C 3.1362 0.7567 2.6975
N -5.0084 2.9267 -1.9581
H 1.4565 2.0666 2.7307
H 0.7990 -0.5669 2.6071
S 3.5292 -0.7028 0.3165
H 3.0943 -1.4076 2.5310
C 1.7056 -1.9388 -1.2440
H -1.7516 -2.0797 -1.0351
C 1.8556 -1.3828 0.1702
C -2.3148 0.5552 -1.8509
C 1.8404 1.2787 2.0808
H -2.6042 2.0533 -3.4953
H 1.7753 -2.2038 0.8898
N -2.9478 0.2940 -0.7130
H 2.0660 1.7522 1.1241
C 0.3251 -2.5591 -1.4357
H -4.9220 3.4003 -2.8430
H -4.6800 1.1165 0.0120
C -2.9181 1.6208 -2.5627
H -1.3110 -0.5078 0.5657
H 3.9074 1.5201 2.5825
H 1.8548 -1.1270 -1.9612
H -0.2267 0.7066 1.9927
H 2.4815 -2.6812 -1.4313
C 3.6417 -0.5605 2.1161
C -0.7786 -1.5940 -1.0306
H 2.9977 0.6108 3.7727
N -3.9725 1.1916 -0.6940
H 0.2306 -3.4384 -0.7957
C 0.7470 0.2286 1.8584
N -0.5310 -1.0900 0.2865

### Nc1cc(S[C@H]2CC[C@@H]3SCCCC[C@H]3N2)n[nH]1, C12H20N4S2

Rotational constants (GHz): 0.768, 0.159, 0.137

38
Nc1cc(S[C@H]2CC[C@@H]3SCCCC[C@H]3N2)n[nH]1 C12H20N4S2
H -1.2497 -2.0427 -1.5446
C 4.2581 2.1447 1.9396
H -3.3557 -0.2312 2.2068
C -1.0187 -0.3318 -0.2861
H -5.1713 -0.8278 0.5716
H 1.0074 1.1870 -1.1801
H -3.2001 -2.7755 -0.6753
N 0.4207 -0.5778 -0.1547
C -3.1547 -0.3956 1.1471
N 5.0799 2.9045 2.7742
H -1.1174 -0.4939 1.8188
C -1.4673 -0.9719 -1.5988
H -1.2332 0.7482 -0.3599
C 1.1805 0.1021 -1.1895
C 3.2453 0.9345 0.4014
N 2.9164 2.1917 2.0724
H -3.2726 0.5728 0.6587
H 4.9841 2.6573 3.7481
H -4.8200 -2.3627 -1.1981
H -1.6278 -1.9487 0.9992
H 6.0476 2.8280 2.5056
C -0.6963 -0.3584 -2.7638
C 0.8090 -0.4703 -2.5471
H 0.7278 -0.2122 0.7400
H 1.3467 0.0607 -3.3327
C -1.7045 -0.8583 0.9723
H -0.9754 0.6959 -2.8525
H -0.9837 -0.8466 -3.6952
C -3.9125 -1.9539 -0.7554
S 2.9599 -0.1305 -0.9552
S -3.2330 -0.7972 -1.9679
H 1.1110 -1.5196 -2.5765
N 2.2662 1.4485 1.1348
H 2.3888 2.7910 2.6785
H -4.3475 -2.1841 1.3152
H 5.4848 1.0496 0.4711
C -4.2166 -1.3545 0.6144
C 4.5240 1.3288 0.8639

### C[C@H]1CC[C@H](c2ccccc2)C[C@H]1C1CC1, C16H22

Rotational constants (GHz): 1.086, 0.285, 0.250

38
C[C@H]1CC[C@H](c2ccccc2)C[C@H]1C1CC1 C16H22
C -0.2193 -3.2465 -0.2416
C 0.5845 1.4833 0.5385
H -1.3223 2.3752 0.2439
H -0.1572 -5.3895 -0.1524
H -3.4783 -3.5182 1.7936
C -1.8748 -4.6029 0.8650
H 0.3773 4.2114 0.0960
C 3.0123 2.3814 0.2128
H -1.5371 1.9491 -2.1670
C 0.0894 3.6144 -0.7703
C -0.6997 -4.4985 0.1313
H -2.2514 -5.5733 1.1557
H -2.2894 0.1745 -0.6315
H 0.6975 -3.1716 -0.8130
H 3.7039 2.6478 -0.5721
C -1.3525 0.0388 -1.1802
H 0.7122 2.0630 1.4607
H 0.7230 -0.4265 1.5428
C -0.3663 -0.7290 -0.2963
C -0.8985 -2.0808 0.1089
H 0.5435 -0.9019 -0.8802
H 3.8815 0.3442 0.4371
H 1.9972 0.9194 -1.0713
H -2.6257 -1.3116 1.1337
H 2.7380 3.1934 0.8705
H 2.9109 0.9064 1.8704
H 0.9607 3.5301 -1.4199
C -0.4133 2.2392 -0.3547
C -2.5634 -3.4475 1.2221
H 0.0765 1.2736 -2.2170
H -0.8913 0.2686 1.5316
H -0.6845 4.1576 -1.3134
C 3.1177 1.0066 0.8142
H -1.5893 -0.5522 -2.0669
C 1.9593 1.3507 -0.0793
C -2.0783 -2.2004 0.8477
C 0.0066 0.1182 0.9244
C -0.7997 1.4034 -1.5740